## Deprotonation enthalpies of OB(O)C1(OC(F)(F)F)CC1, calculated (gas phase, 298.15 K, from a machine-learned potential, ±0.02 eV)

ion formed,atom,deprotonation enthalpy (eV)
[O-]B(O)C1(OC(F)(F)F)CC1,O,15.110